Isomers of C5H8BNO5 (calculated, isolated molecules, 298.15 K, ±0.01 eV)

{"isomer": "CO[C@@H]1C(=O)NC(=O)[C@H]1B(O)O", "relative_enthalpy_ev": 0.000}
{"isomer": "CO[C@@H]1C(=O)NC(=O)[C@@H]1B(O)O", "relative_enthalpy_ev": 0.035}